Conformers, computed (isolated molecules, atoms numbered as in the SMILES, hydrogens last, ±0.1 kcal/mol)

Fc1ccc(/C=C/OCC(F)F)cc1

conformer,shape,energy above the lowest (kcal/mol)
1,C4-C5-C6-C7 153°; C6-C7-O8-C9 -2°; C7-O8-C9-C10 -178°; O8-C9-C10-F11 -174°,0.00
2,C4-C5-C6-C7 -157°; C6-C7-O8-C9 178°; C7-O8-C9-C10 -85°; O8-C9-C10-F11 -173°,1.24
3,C4-C5-C6-C7 28°; C6-C7-O8-C9 2°; C7-O8-C9-C10 80°; O8-C9-C10-F11 -175°,1.27
4,C4-C5-C6-C7 10°; C6-C7-O8-C9 172°; C7-O8-C9-C10 -84°; O8-C9-C10-F11 -175°,1.35
5,C4-C5-C6-C7 155°; C6-C7-O8-C9 -1°; C7-O8-C9-C10 -178°; O8-C9-C10-F11 59°,1.60

Fc1ccc(/C=C\OCC(F)F)cc1

conformer,shape,energy above the lowest (kcal/mol)
1,C4-C5-C6-C7 175°; C6-C7-O8-C9 -175°; C7-O8-C9-C10 86°; O8-C9-C10-F11 174°,0.00
2,C4-C5-C6-C7 3°; C6-C7-O8-C9 171°; C7-O8-C9-C10 -87°; O8-C9-C10-F11 69°,0.00
3,C4-C5-C6-C7 -175°; C6-C7-O8-C9 -174°; C7-O8-C9-C10 -175°; O8-C9-C10-F11 176°,0.36
4,C4-C5-C6-C7 180°; C6-C7-O8-C9 163°; C7-O8-C9-C10 -84°; O8-C9-C10-F11 175°,0.46
5,C4-C5-C6-C7 -172°; C6-C7-O8-C9 172°; C7-O8-C9-C10 173°; O8-C9-C10-F11 173°,0.47

CCOc1cc(C(=O)c2ncc(SC)c3cc(Br)oc23)ccn1

conformer,shape,energy above the lowest (kcal/mol)
1,C1-C2-O3-C4 81°; C2-O3-C4-C5 -179°; C5-C6-C7-O8 -24°; C6-C7-C9-N10 -26°; C11-C12-S13-C14 -1°,0.00
2,C1-C2-O3-C4 180°; C2-O3-C4-C5 180°; C5-C6-C7-O8 -159°; C6-C7-C9-N10 35°; C11-C12-S13-C14 114°,0.53
3,C1-C2-O3-C4 180°; C2-O3-C4-C5 178°; C5-C6-C7-O8 156°; C6-C7-C9-N10 -33°; C11-C12-S13-C14 113°,0.64
4,C1-C2-O3-C4 -180°; C2-O3-C4-C5 -180°; C5-C6-C7-O8 23°; C6-C7-C9-N10 29°; C11-C12-S13-C14 112°,0.83